# Computed conformers (isolated molecules, atoms numbered as in the SMILES, hydrogens last, ±0.4 kJ/mol)

## C[C@@H]1CC[C@@H](c2ccncc2)C1=O

conformer	shape	relative energy (kJ/mol)
1	C4-C5-C6-C7 176°	0.0
2	C4-C5-C6-C7 4°	5.3
3	C4-C5-C6-C7 115°	8.1

## c1cc(CCCc2cocn2)c2nscc2c1

conformer	shape	relative energy (kJ/mol)
1	C2-C3-C4-C5 112°; C3-C4-C5-C6 -56°; C4-C5-C6-C7 -60°; C5-C6-C7-C8 123°	0.0
2	C2-C3-C4-C5 76°; C3-C4-C5-C6 63°; C4-C5-C6-C7 -77°; C5-C6-C7-C8 131°	0.6
3	C2-C3-C4-C5 102°; C3-C4-C5-C6 -65°; C4-C5-C6-C7 -67°; C5-C6-C7-C8 -102°	0.8
4	C2-C3-C4-C5 101°; C3-C4-C5-C6 175°; C4-C5-C6-C7 60°; C5-C6-C7-C8 -122°	2.2
5	C2-C3-C4-C5 -104°; C3-C4-C5-C6 -179°; C4-C5-C6-C7 -64°; C5-C6-C7-C8 124°	2.3